Computed positions (Å), relaxed molecules. Atoms in the order of the SMILES, hydrogens last

C=CO[C@@H](/C=C\C(C)C)OC

atom  x (Å)   y (Å)   z (Å)
C1    1.075   3.605   -0.229
C2    2.002   2.788   -0.727
O3    1.995   1.425   -0.752
C4    0.804   0.783   -0.343
C5    0.939   -0.647  -0.789
C6    -0.064  -1.526  -0.760
C7    -1.461  -1.270  -0.276
C8    -1.688  -1.994  1.050
C9    -2.473  -1.730  -1.321
O10   0.563   0.930   1.030
C11   1.564   0.367   1.862
H12   1.235   4.667   -0.327
H13   0.193   3.257   0.284
H14   2.902   3.159   -1.195
H15   -0.043  1.278   -0.821
H16   1.916   -0.941  -1.147
H17   0.134   -2.540  -1.098
H18   -1.590  -0.201  -0.101
H19   -2.707  -1.835  1.403
H20   -0.999  -1.634  1.813
H21   -1.538  -3.068  0.930
H22   -2.365  -2.800  -1.511
H23   -3.492  -1.554  -0.975
H24   -2.336  -1.207  -2.266
H25   2.531   0.837   1.683
H26   1.252   0.560   2.883
H27   1.650   -0.709  1.703

COCc1ccc(-c2ccccc2)[nH]1

atom  x (Å)   y (Å)   z (Å)
C1    0.034   -3.897  -0.083
O2    0.023   -3.412  1.246
C3    -1.176  -2.716  1.548
C4    -1.298  -1.442  0.787
C5    -2.322  -0.908  0.041
C6    -1.871  0.336   -0.473
C7    -0.576  0.526   -0.035
C8    0.366   1.612   -0.284
C9    0.212   2.430   -1.408
C10   1.100   3.467   -1.658
C11   2.168   3.701   -0.796
C12   2.332   2.894   0.324
C13   1.436   1.863   0.582
N14   -0.254  -0.557  0.747
H15   -0.058  -3.085  -0.807
H16   0.982   -4.406  -0.225
H17   -0.785  -4.605  -0.244
H18   -1.134  -2.534  2.622
H19   -2.052  -3.339  1.340
H20   -3.289  -1.359  -0.107
H21   -2.436  1.028   -1.073
H22   -0.600  2.237   -2.095
H23   0.965   4.088   -2.532
H24   2.862   4.505   -0.995
H25   3.151   3.074   1.006
H26   1.558   1.268   1.477
H27   0.663   -0.767  1.096

CO[C@@](O)(CCl)c1ccc(C#N)cc1

atom  x (Å)   y (Å)   z (Å)
C1    0.023   -1.596  -2.269
O2    0.900   -0.503  -2.027
C3    1.285   -0.353  -0.688
O4    1.845   -1.518  -0.164
C5    2.288   0.800   -0.677
Cl6   3.805   0.337   -1.490
C7    0.111   0.039   0.195
C8    -0.011  -0.445  1.494
C9    -1.072  -0.040  2.294
C10   -2.013  0.858   1.793
C11   -3.114  1.274   2.614
N12   -4.003  1.610   3.275
C13   -1.894  1.349   0.491
C14   -0.833  0.938   -0.301
H15   -0.901  -1.498  -1.695
H16   -0.205  -1.565  -3.330
H17   0.501   -2.542  -2.022
H18   2.701   -1.634  -0.598
H19   1.879   1.655   -1.203
H20   2.537   1.062   0.346
H21   0.718   -1.146  1.870
H22   -1.174  -0.418  3.301
H23   -2.632  2.040   0.111
H24   -0.743  1.299   -1.316